# Bond strengths, calculated (gas phase, 298.15 K, from a machine-learned potential, ±0.6 kcal/mol)

## COc1nc(OC(C)=O)co1

bond: radicals formed | bond dissociation enthalpy (kcal/mol)
- C-H: COc1nc(OC(C)=O)[c]o1 + hydrogen atom, [H] | 123.5
- C-O: methoxy radical, C[O] + CC(=O)Oc1co[c]n1 | 113.5
- C-O: COc1n[c]co1 + CC([O])=O | 106.5
- C-H: [CH2]Oc1nc(OC(C)=O)co1 + hydrogen atom, [H] | 100.1
- C-H: [CH2]C(=O)Oc1coc(OC)n1 + hydrogen atom, [H] | 98.1
- C-C: COc1nc(O[C]=O)co1 + methyl radical, [CH3] | 96.0
- C-O: COc1nc([O])co1 + acetyl radical, C[C]=O | 67.1
- C-O: methyl radical, [CH3] + CC(=O)Oc1coc([O])n1 | 54.2

## CS(=O)(=O)N1CCC([N+](=O)[O-])CC1=O

- C-H: [CH2]S(=O)(=O)N1CCC([N+](=O)[O-])CC1=O + hydrogen atom, [H] | 104.5
- C-H: CS(=O)(=O)N1C[CH]C([N+](=O)[O-])CC1=O + hydrogen atom, [H] | 100.6
- C-H: CS(=O)(=O)N1CCC([N+](=O)[O-])[CH]C1=O + hydrogen atom, [H] | 95.9
- C-H: CS(=O)(=O)N1CC[C]([N+](=O)[O-])CC1=O + hydrogen atom, [H] | 94.5
- C-H: CS(=O)(=O)N1[CH]CC([N+](=O)[O-])CC1=O + hydrogen atom, [H] | 94.0
- C-S: methyl radical, [CH3] + O=C1CC([N+](=O)[O-])CCN1[S](=O)=O | 77.1
- N-S: C[S](=O)=O + O=C1CC([N+](=O)[O-])CC[N]1 | 76.5
- C-N: CS(=O)(=O)N1CC[CH]CC1=O + O=[N+][O-] | 59.8

## CC(C)(C)c1[nH]nc2cccnc12

- C-H: CC(C)(C)c1[nH]nc2c[c]cnc12 + hydrogen atom, [H] | 113.2
- C-H: CC(C)(C)c1[nH]nc2[c]ccnc12 + hydrogen atom, [H] | 112.9
- C-C: tert-butyl radical, C[C](C)C + [c]1[nH]nc2cccnc12 | 110.7
- C-H: CC(C)(C)c1[nH]nc2cc[c]nc12 + hydrogen atom, [H] | 106.9
- C-H: [CH2]C(C)(C)c1[nH]nc2cccnc12 + hydrogen atom, [H] | 102.4
- N-H: CC(C)(C)C1=c2ncccc2=N[N]1 + hydrogen atom, [H] | 94.6
- C-C: methyl radical, [CH3] + C[C](C)c1[nH]nc2cccnc12 | 72.9

## COC(=O)CC=Cc1cccc(N(C)C)c1

- C-C: [CH]=CCC(=O)OC + CN(C)c1c[c]ccc1 | 116.6
- C-H: COC(=O)CC=Cc1[c]ccc(N(C)C)c1 + hydrogen atom, [H] | 113.9
- C-H: COC(=O)CC=Cc1c[c]cc(N(C)C)c1 + hydrogen atom, [H] | 112.1
- C-H: COC(=O)CC=Cc1cc[c]c(N(C)C)c1 + hydrogen atom, [H] | 111.4
- C-H: COC(=O)CC=Cc1[c]c(N(C)C)ccc1 + hydrogen atom, [H] | 111.0
- C-H: COC(=O)C[C]=Cc1cccc(N(C)C)c1 + hydrogen atom, [H] | 109.1
- C-H: COC(=O)CC=[C]c1cccc(N(C)C)c1 + hydrogen atom, [H] | 104.9
- C-O: methoxy radical, C[O] + CN(C)c1cccc(C=CC[C]=O)c1 | 99.9
- C-H: [CH2]OC(=O)CC=Cc1cccc(N(C)C)c1 + hydrogen atom, [H] | 99.5
- C-C: [CH2]C(=O)OC + [CH]=Cc1cccc(N(C)C)c1 | 96.8
- C-N: COC(=O)CC=Cc1c[c]ccc1 + C[N]C | 94.5
- C-H: [CH2]N(C)c1cccc(C=CCC(=O)OC)c1 + hydrogen atom, [H] | 90.2
- C-O: methyl radical, [CH3] + CN(C)c1cccc(C=CCC([O])=O)c1 | 87.4
- C-H: COC(=O)[CH]C=Cc1cccc(N(C)C)c1 + hydrogen atom, [H] | 76.6
- C-C: CO[C]=O + [CH2]C=Cc1cccc(N(C)C)c1 | 74.5
- C-N: C[N]c1cccc(C=CCC(=O)OC)c1 + methyl radical, [CH3] | 69.8